## Bond lengths and angles (computed, gas phase, atoms numbered as in the SMILES, hydrogens last)

### COC(=O)C/N=C\CN(C)C

bond: length (Å)
C1-O2: 1.433
O2-C3: 1.341
C3=O4: 1.203
C3-C5: 1.513
C5-N6: 1.449
N6=C7: 1.271
C7-C8: 1.503
C8-N9: 1.453
N9-C10: 1.451
N9-C11: 1.452

angle: value (degrees)
C1-O2-C3: 114.4
O2-C3-O4: 123.9
O2-C3-C5: 110.5
O4-C3-C5: 125.5
C3-C5-N6: 112.8
C5-N6-C7: 119.2
N6-C7-C8: 129.9
C7-C8-N9: 110.1
C8-N9-C10: 110.5
C8-N9-C11: 110.5
C10-N9-C11: 110.2

### O=C1OC[C@@H](CO)[C@@H]1CCO

bond: length (Å)
O1=C2: 1.197
C2-O3: 1.353
O3-C4: 1.442
C4-C5: 1.521
C5-C6: 1.522
C6-O7: 1.412
C5-C8: 1.525
C8-C9: 1.524
C9-C10: 1.511
C10-O11: 1.433
C8-C2: 1.518

angle: value (degrees)
O1-C2-O3: 122.7
O1-C2-C8: 128.0
O3-C2-C8: 109.3
C2-O3-C4: 109.6
O3-C4-C5: 105.2
C4-C5-C6: 114.3
C4-C5-C8: 100.3
C6-C5-C8: 115.8
C5-C6-O7: 112.7
C5-C8-C9: 118.4
C5-C8-C2: 101.6
C9-C8-C2: 114.1
C8-C9-C10: 112.8
C9-C10-O11: 108.6